## Isomers (calculated, gas phase, 298.15 K)

### C17H25N2O3P (±0.3 kcal/mol)

isomer: ΔH relative to the lowest isomer listed (kcal/mol)
CCO[C@@]1(P(C)C)NC[C@@H](C(N)=O)C[C@@H]1C(=O)c1ccccc1: 0.0
CCO[C@@]1(P(C)C)NC[C@H](C(N)=O)C[C@H]1C(=O)c1ccccc1: 0.3
CCO[C@@]1(P(C)C)NC[C@H](C(N)=O)C[C@@H]1C(=O)c1ccccc1: 0.8
CCO[C@@]1(P(C)C)NC[C@@H](C(N)=O)C[C@H]1C(=O)c1ccccc1: 2.9

### C7H9N3O3 (±0.2 kcal/mol)

[N-]=[N+]=NC(=O)[C@@H]1CCC[C@H]1C(=O)O: 0.0
[N-]=[N+]=NC(=O)[C@@H]1CCC[C@@H]1C(=O)O: 1.1

### C6H12N2O4S (±0.6 kcal/mol)

N[C@@H]1CC[C@@H](S(N)(=O)=O)[C@@H]1C(=O)O: 0.0
CN(CS(C)(=O)=O)C(=O)CC(N)=O: 4.7
CS(=O)(=O)N1CCN(C(=O)O)CC1: 6.4
C[S@@](=O)[C@H](N)C(=O)NCCC(=O)O: 7.1
CC(=O)NCOC(=N)CS(C)(=O)=O: 14.4
CS(=O)(=O)[C@@H]1CN(C(N)=O)CCO1: 18.8
CS(=O)(=O)N1CCC([N+](=O)[O-])CC1: 79.6
CS(=O)(=O)C1CCN([N+](=O)[O-])CC1: 94.3

### C2H5F3OSi (±0.3 kcal/mol)

O[SiH2]CC(F)(F)F: 0.0
FC(F)(F)CO[SiH3]: 24.0
FC(F)(F)OC[SiH3]: 47.2

### C9H7N3 (±0.5 kcal/mol)

c1cc(-c2ccncn2)ccn1: 0.0
CC#Cc1ccnc(CC#N)n1: 38.0

### C14H20N2O2S (±0.3 kcal/mol)

O=S(=O)(Nc1ccccc1)[C@@H]1C[C@@H]2CCC[C@@H]2CN1: 0.0
O=S(=O)(Nc1ccccc1)[C@@H]1C[C@@H]2CCC[C@H]2CN1: 0.5
O=S(=O)(Nc1ccccc1)[C@@H]1C[C@H]2CCC[C@H]2CN1: 1.8
O=S(=O)(Nc1ccccc1)[C@@H]1C[C@H]2CCC[C@@H]2CN1: 2.1